Reaction energies, calculated (isolated molecules, 298.15 K, ±3 to 5 kJ/mol)

reaction: type, ΔH (kJ/mol), Gibbs energy of reaction (kJ/mol)
- CP(C)c1ncsn1 + O[N+](=O)[O-] = CP(C)c1nsc([N+](=O)[O-])n1 + O: nitration of the aromatic ring with nitric acid, -88, -82
- CP(C)c1ncsn1 + ClCl = CP(C)c1nsc(Cl)n1 + Cl: chlorination of the aromatic ring, -111, -109
- CP(C)c1ncsn1 + ClCl = CP(CCl)c1ncsn1 + Cl: chlorination of a saturated carbon, -112, -109
- CP(C)c1nn[nH]c1C(=O)OCn1nnc([N+](=O)[O-])n1 + O = CP(C)c1nn[nH]c1C(=O)O + O=[N+]([O-])c1nnn(CO)n1: hydrolysis of the C(=O)-O bond, -5, -17
- CP(C)c1nn[nH]c1C(=O)OCn1nnc([N+](=O)[O-])n1 + ClCl = CP(C)c1nn[nH]c1C(=O)OC(Cl)n1nnc([N+](=O)[O-])n1 + Cl: chlorination of a saturated carbon, -98, -95
- CP(C)c1nn[nH]c1C(=O)OCn1nnc([N+](=O)[O-])n1 + ClCl = CP(CCl)c1nn[nH]c1C(=O)OCn1nnc([N+](=O)[O-])n1 + Cl: chlorination of a saturated carbon, -112, -107
- CP(C)c1nn[nH]c1C(=O)OCn1nnc([N+](=O)[O-])n1 + 3 [H][H] = CP(C)c1nn[nH]c1C(=O)OCn1nnc(N)n1 + 2 O: reduction of the nitro group with hydrogen, -528, -515
- CP(C)c1nn[nH]c1C(=O)OCn1nnc([N+](=O)[O-])n1 + C = Cc1[nH]nnc1P(C)C + O=COCn1nnc([N+](=O)[O-])n1: exchange of groups with methane, 29, 11
- CP(C)c1nn[nH]n1 + ClCl = CP(CCl)c1nn[nH]n1 + Cl: chlorination of a saturated carbon, -111, -108
- CP(C)c1nnc(C(=O)OC2CC2Br)c2ccccc12 + O[N+](=O)[O-] = CP(C)c1nnc(C(=O)OC2CC2Br)c2ccc([N+](=O)[O-])cc12 + O: nitration of the aromatic ring with nitric acid, -118, -111
- CP(C)c1nnc(C(=O)OC2CC2Br)c2ccccc12 + N = CP(C)c1nnc(C(=O)OC2CC2N)c2ccccc12 + Br: exchange of bromine for amino, 2, 3
- CP(C)c1nnc(C(=O)OC2CC2Br)c2ccccc12 + ClCl = CP(C)c1nnc(C(=O)OC2CC2Br)c2cc(Cl)ccc12 + Cl: chlorination of the aromatic ring, -120, -117
- CP(C)c1nnc(C(=O)OC2CC2Br)c2ccccc12 = CP(C)c1nnc(C(=O)OC2C=C2)c2ccccc12 + Br: loss of hydrogen bromide, 142, 93
- CP(C)c1nnc(C(=O)OC2CC2Br)c2ccccc12 + ClCl = CP(C)c1nnc(C(=O)OC2C(Cl)C2Br)c2ccccc12 + Cl: chlorination of a saturated carbon, -106, -102
- CP(C)c1nnc(C(=O)OC2CC2Br)c2ccccc12 + O[N+](=O)[O-] = CP(C)c1nnc(C(=O)OC2CC2Br)c2c([N+](=O)[O-])cccc12 + O: nitration of the aromatic ring with nitric acid, -94, -85
- CP(C)c1nnc(C(=O)OC2CC2Br)c2ccccc12 + Cl = CP(C)c1nnc(C(=O)OC2CC2Cl)c2ccccc12 + Br: exchange of bromine for chlorine, 9, 8
- CP(C)c1nnc(C(=O)OC2CC2Br)c2ccccc12 + ClCl = CP(C)c1nnc(C(=O)OC2(Cl)CC2Br)c2ccccc12 + Cl: chlorination of a saturated carbon, -108, -102
- CP(C)c1nnc(CNC2CCNC2)n1C(F)F + ClCl = CP(C)c1nnc(CNC2CCNC2)n1C(F)(F)Cl + Cl: chlorination of a saturated carbon, -99, -94
- CP(C)c1nnc(CNC2CCNC2)n1C(F)F + ClCl = CP(C)c1nnc(CNC2CNC(Cl)C2)n1C(F)F + Cl: chlorination of a saturated carbon, -161, -157
- CP(C)c1nnc(CNC2CCNC2)n1C(F)F + C = CNC1CCNC1 + Cc1nnc(P(C)C)n1C(F)F: exchange of groups with methane, 10, -5
- CP(C)c1nnc2ncc(Cl)cc2c1C#Cc1ccnnn1 + C = C#Cc1c(P(C)C)nnc2ncc(Cl)cc12 + Cc1ccnnn1: exchange of groups with methane, 20, 6
- CP(C)c1nnc2ncc(Cl)cc2c1C#Cc1ccnnn1 + ClCl = CP(CCl)c1nnc2ncc(Cl)cc2c1C#Cc1ccnnn1 + Cl: chlorination of a saturated carbon, -110, -105
- CP(C)c1nnc2ncc(Cl)cc2c1C#Cc1ccnnn1 + ClCl = CP(C)c1nnc2ncc(Cl)cc2c1C#Cc1nnncc1Cl + Cl: chlorination of the aromatic ring, -116, -112
- CP(C)c1nnc2ncc(Cl)cc2c1C#Cc1ccnnn1 + [H][H] = CP(C)c1nnc2ncc(Cl)cc2c1C=Cc1ccnnn1: hydrogenation of the C#C bond to C=C, -174, -135
- CP(C)c1nnc2ncc(Cl)cc2c1C#Cc1ccnnn1 + C = C#Cc1ccnnn1 + Cc1c(P(C)C)nnc2ncc(Cl)cc12: exchange of groups with methane, 36, 25
- CP(C)c1nnc2ncc(Cl)cc2c1C#Cc1ccnnn1 + ClCl = CP(C)c1nnc2ncc(Cl)cc2c1C#Cc1cc(Cl)nnn1 + Cl: chlorination of the aromatic ring, -120, -117
- CP(C)c1nnc2ncc(Cl)cc2c1C#Cc1ccnnn1 + O[N+](=O)[O-] = CP(C)c1nnc2nc([N+](=O)[O-])c(Cl)cc2c1C#Cc1ccnnn1 + O: nitration of the aromatic ring with nitric acid, -90, -84
- CP(C)c1nnc2ncc(Cl)cc2c1C#Cc1ccnnn1 + O[N+](=O)[O-] = CP(C)c1nnc2ncc(Cl)cc2c1C#Cc1cc([N+](=O)[O-])nnn1 + O: nitration of the aromatic ring with nitric acid, -95, -87
- CP(C)c1nncc([Si](C)(C)CF)c1C(F)(F)F + O[N+](=O)[O-] = CP(C)c1nnc([N+](=O)[O-])c([Si](C)(C)CF)c1C(F)(F)F + O: nitration of the aromatic ring with nitric acid, -93, -84
- CP(C)c1nncc([Si](C)(C)CF)c1C(F)(F)F + ClCl = CP(C)c1nnc(Cl)c([Si](C)(C)CF)c1C(F)(F)F + Cl: chlorination of the aromatic ring, -103, -99
- CP(C)c1nncc([Si](C)(C)CF)c1C(F)(F)F + C = Cc1c([Si](C)(C)CF)cnnc1P(C)C + FC(F)F: exchange of groups with methane, -5, -16
- CP(C)c1nncc([Si](C)(C)CF)c1C(F)(F)F + ClCl = CP(C)c1nncc([Si](C)(C)C(F)Cl)c1C(F)(F)F + Cl: chlorination of a saturated carbon, -129, -124
- CP(C)c1nncc([Si](C)(C)CF)c1C(F)(F)F + ClCl = CP(C)c1nncc([Si](C)(CF)CCl)c1C(F)(F)F + Cl: chlorination of a saturated carbon, -100, -96
- CP(C)c1nnccc1C#Cc1c(S)coc1C=O + ClCl = CP(C)c1nnc(Cl)cc1C#Cc1c(S)coc1C=O + Cl: chlorination of the aromatic ring, -121, -118
- CP(C)c1nnccc1C#Cc1c(S)coc1C=O + ClCl = CP(CCl)c1nnccc1C#Cc1c(S)coc1C=O + Cl: chlorination of a saturated carbon, -106, -104
- CP(C)c1nnccc1C#Cc1c(S)coc1C=O + NO = CP(C)c1nnccc1C#Cc1c(S)coc1C=NO + O: oxime formation, -56, -50
- CP(C)c1nnccc1C#Cc1c(S)coc1C=O + O = CP(C)c1nnccc1C#Cc1c(S)coc1C(O)O: hydration of the carbonyl group, -14, 32
- CP(C)c1nnccc1C#Cc1c(S)coc1C=O + OO = CP(C)c1nnccc1C#Cc1c(S)coc1C(=O)O + O: oxidation of the C(=O)-H group with hydrogen peroxide, -358, -352
- CP(C)c1nnccc1C#Cc1c(S)coc1C=O + [H][H] = CP(C)c1nnccc1C#Cc1c(S)coc1CO: hydrogenation of the C=O bond, -69, -34
- CP(C)c1nnccc1C#Cc1c(S)coc1C=O + CN = CN=Cc1occ(S)c1C#Cc1ccnnc1P(C)C + O: imine formation with methylamine, -27, -22
- CP(C)c1nnccc1C#Cc1c(S)coc1C=O + C = C=O + Cc1occ(S)c1C#Cc1ccnnc1P(C)C: exchange of groups with methane, 33, 26
- CP(C)c1nnccc1C(F)(F)F + O[N+](=O)[O-] = CP(C)c1nnc([N+](=O)[O-])cc1C(F)(F)F + O: nitration of the aromatic ring with nitric acid, -101, -95
- CP(C)c1nnccc1C(F)(F)F + ClCl = CP(CCl)c1nnccc1C(F)(F)F + Cl: chlorination of a saturated carbon, -108, -104
- CP(C)c1nnccc1C(F)(F)F + ClCl = CP(C)c1nnc(Cl)cc1C(F)(F)F + Cl: chlorination of the aromatic ring, -119, -117
- CP(C)c1nnccc1C(F)(F)F + C = Cc1ccnnc1P(C)C + FC(F)F: exchange of groups with methane, 0, -9
- CP(C)c1nnccc1C(F)(F)F + O[N+](=O)[O-] = CP(C)c1nncc([N+](=O)[O-])c1C(F)(F)F + O: nitration of the aromatic ring with nitric acid, -72, -65
- CP(C)c1nnccc1C(F)(F)F + ClCl = CP(C)c1nncc(Cl)c1C(F)(F)F + Cl: chlorination of the aromatic ring, -94, -91
- CP(C)c1nnn[nH]1 + ClCl = CP(CCl)c1nnn[nH]1 + Cl: chlorination of a saturated carbon, -107, -104
- CP(C)c1nnnn1Cc1nncc2nn(C(F)(F)F)nc12 + O[N+](=O)[O-] = CP(C)c1nnnn1Cc1nnc([N+](=O)[O-])c2nn(C(F)(F)F)nc12 + O: nitration of the aromatic ring with nitric acid, -82, -76
- CP(C)c1nnnn1Cc1nncc2nn(C(F)(F)F)nc12 + ClCl = CP(C)c1nnnn1Cc1nnc(Cl)c2nn(C(F)(F)F)nc12 + Cl: chlorination of the aromatic ring, -114, -111
- CP(C)c1nnnn1Cc1nncc2nn(C(F)(F)F)nc12 + ClCl = CP(C)c1nnnn1C(Cl)c1nncc2nn(C(F)(F)F)nc12 + Cl: chlorination of a saturated carbon, -99, -95
- CP(C)c1nnnn1Cc1nncc2nn(C(F)(F)F)nc12 + C = Cc1nncc2nn(C(F)(F)F)nc12 + Cn1nnnc1P(C)C: exchange of groups with methane, 7, -11
- CP(C)c1nnnn1Cc1nncc2nn(C(F)(F)F)nc12 + ClCl = CP(CCl)c1nnnn1Cc1nncc2nn(C(F)(F)F)nc12 + Cl: chlorination of a saturated carbon, -109, -105